Calculated deprotonation enthalpy by substituent (isolated molecules, 298.15 K, machine-learned potential, ±3 kJ/mol):

| substituent | molecule | product | deprotonation enthalpy (kJ/mol) |
| --- | --- | --- | --- |
| nitro | O=[N+]([O-])c1c[nH]c2cc(C(F)(F)F)ccc12 | O=[N+]([O-])c1c[n-]c2cc(C(F)(F)F)ccc12 | 1338 |
| carboxy | O=C(O)c1c[nH]c2cc(C(F)(F)F)ccc12 | O=C(O)c1c[n-]c2cc(C(F)(F)F)ccc12 | 1372 |
| carbamoyl | NC(=O)c1c[nH]c2cc(C(F)(F)F)ccc12 | NC(=O)c1c[n-]c2cc(C(F)(F)F)ccc12 | 1378 |
| chloro | FC(F)(F)c1ccc2c(Cl)c[nH]c2c1 | FC(F)(F)c1ccc2c(Cl)c[n-]c2c1 | 1392 |
| mercapto | FC(F)(F)c1ccc2c(S)c[nH]c2c1 | FC(F)(F)c1ccc2c(S)c[n-]c2c1 | 1395 |
| acetoxy | CC(=O)Oc1c[nH]c2cc(C(F)(F)F)ccc12 | CC(=O)Oc1c[n-]c2cc(C(F)(F)F)ccc12 | 1401 |
| hydroxymethyl | OCc1c[nH]c2cc(C(F)(F)F)ccc12 | OCc1c[n-]c2cc(C(F)(F)F)ccc12 | 1404 |
| aminomethyl | NCc1c[nH]c2cc(C(F)(F)F)ccc12 | NCc1c[n-]c2cc(C(F)(F)F)ccc12 | 1413 |
| tert-butyl | CC(C)(C)c1c[nH]c2cc(C(F)(F)F)ccc12 | CC(C)(C)c1c[n-]c2cc(C(F)(F)F)ccc12 | 1423 |
| isopropyl | CC(C)c1c[nH]c2cc(C(F)(F)F)ccc12 | CC(C)c1c[n-]c2cc(C(F)(F)F)ccc12 | 1425 |
| dimethylamino | CN(C)c1c[nH]c2cc(C(F)(F)F)ccc12 | CN(C)c1c[n-]c2cc(C(F)(F)F)ccc12 | 1426 |
| methyl | Cc1c[nH]c2cc(C(F)(F)F)ccc12 | Cc1c[n-]c2cc(C(F)(F)F)ccc12 | 1429 |